Calculated reaction enthalpies from bond strengths (isolated molecules, 298.15 K, bond dissociation enthalpies in kcal/mol, machine-learned potential, ±0.6 kcal/mol)

CSCC(=O)SCc1ccc(C#N)cc1 + hydrogen chloride (Cl) → N#Cc1ccc(Cl)cc1 + CSCC(=O)SC: ΔH 9.1 kcal/mol
  broken: C-C in CSCC(=O)SCc1ccc(C#N)cc1 98.2, Cl-H in hydrogen chloride (Cl) 103.0
  formed: C-Cl in N#Cc1ccc(Cl)cc1 96.6, C-H in CSCC(=O)SC 95.5

CC#CC=C(C)O + chloromethane (CCl) → CC#CC + CC(O)=CCl: ΔH 3.4 kcal/mol
  broken: C-C in CC#CC=C(C)O 143.6, C-Cl in chloromethane (CCl) 83.6
  formed: C-C in CC#CC 125.1, C-Cl in CC(O)=CCl 98.7

FC(F)C=Cc1ccccc1 + bromine (BrBr) → FC(F)Br + BrC=Cc1ccccc1: ΔH 1.4 kcal/mol
  broken: C-C in FC(F)C=Cc1ccccc1 105.3, Br-Br in bromine (BrBr) 46.0
  formed: C-Br in FC(F)Br 70.0, C-Br in BrC=Cc1ccccc1 79.9